# Conformers, computed (gas phase, atoms numbered as in the SMILES, hydrogens last, from a machine-learned potential, ±0.4 kJ/mol)

## COCCC(=O)CB(O)O

conformer	shape	energy above the lowest (kJ/mol)
1	C1-O2-C3-C4 -170°; O2-C3-C4-C5 68°; C3-C4-C5-O6 44°; C4-C5-C7-B8 79°; C5-C7-B8-O9 168°; hydrogen bond O10-H···O2 1.80 Å	0.0
2	C1-O2-C3-C4 -180°; O2-C3-C4-C5 -180°; C3-C4-C5-O6 -3°; C4-C5-C7-B8 143°; C5-C7-B8-O9 -156°; hydrogen bond O10-H···O6 1.92 Å	5.6
3	C1-O2-C3-C4 170°; O2-C3-C4-C5 -60°; C3-C4-C5-O6 -87°; C4-C5-C7-B8 -100°; C5-C7-B8-O9 145°; hydrogen bond O10-H···O6 2.14 Å	12.1
4	C1-O2-C3-C4 -75°; O2-C3-C4-C5 -175°; C3-C4-C5-O6 5°; C4-C5-C7-B8 86°; C5-C7-B8-O9 151°	39.9

## COCCC(=O)CC(=O)OC

conformer	shape	energy above the lowest (kJ/mol)
1	C1-O2-C3-C4 180°; O2-C3-C4-C5 -62°; C3-C4-C5-O6 -75°; C4-C5-C7-C8 67°; C5-C7-C8-O9 -4°	0.0
2	C1-O2-C3-C4 -173°; O2-C3-C4-C5 63°; C3-C4-C5-O6 60°; C4-C5-C7-C8 53°; C5-C7-C8-O9 -90°	0.5
3	C1-O2-C3-C4 -177°; O2-C3-C4-C5 60°; C3-C4-C5-O6 75°; C4-C5-C7-C8 -71°; C5-C7-C8-O9 66°	1.8
4	C1-O2-C3-C4 -178°; O2-C3-C4-C5 -178°; C3-C4-C5-O6 10°; C4-C5-C7-C8 77°; C5-C7-C8-O9 -7°	3.1
5	C1-O2-C3-C4 179°; O2-C3-C4-C5 180°; C3-C4-C5-O6 9°; C4-C5-C7-C8 95°; C5-C7-C8-O9 148°	6.0

## COCCC(=O)CC1CC1

conformer	shape	energy above the lowest (kJ/mol)
1	C1-O2-C3-C4 -178°; O2-C3-C4-C5 62°; C3-C4-C5-O6 74°; C4-C5-C7-C8 171°; C5-C7-C8-C9 -156°	0.0
2	C1-O2-C3-C4 -180°; O2-C3-C4-C5 -179°; C3-C4-C5-O6 -1°; C4-C5-C7-C8 174°; C5-C7-C8-C9 -159°	2.5
3	C1-O2-C3-C4 -174°; O2-C3-C4-C5 69°; C3-C4-C5-O6 48°; C4-C5-C7-C8 76°; C5-C7-C8-C9 81°	2.9
4	C1-O2-C3-C4 -175°; O2-C3-C4-C5 70°; C3-C4-C5-O6 45°; C4-C5-C7-C8 76°; C5-C7-C8-C9 150°	3.0
5	C1-O2-C3-C4 179°; O2-C3-C4-C5 -180°; C3-C4-C5-O6 4°; C4-C5-C7-C8 74°; C5-C7-C8-C9 144°	3.3